# Calculated bond dissociation enthalpies of C=CC(CC#N)NC=CS (gas phase, 298.15 K, ±0.5 kcal/mol)

bond,radicals formed,bond dissociation enthalpy (kcal/mol)
C-C,[CH]=C + N#CC[CH]NC=CS,92.1
C-C,C=C[CH]NC=CS + [CH2]C#N,60.5
C-C,[CH2]C(C=C)NC=CS + [C]#N,120.5
C-N,C=C[CH]CC#N + [NH]C=CS,50.9
C-N,C=CC([NH])CC#N + [CH]=CS,101.1
C-S,[CH]=CNC(C=C)CC#N + [SH],88.1
C-H,[CH]=CC(CC#N)NC=CS + [H],111.6
C-H,C=[C]C(CC#N)NC=CS + [H],110.0
C-H,C=C[C](CC#N)NC=CS + [H],77.8
C-H,C=CC([CH]C#N)NC=CS + [H],94.6
N-H,C=CC(CC#N)[N]C=CS + [H],81.3
C-H,C=CC(CC#N)N[C]=CS + [H],107.7
C-H,C=CC(CC#N)NC=[C]S + [H],104.5
S-H,C=CC(CC#N)NC=C[S] + [H],70.4